# Computed geometry (isolated molecules, Å, at the energy minimum)

## CC(=O)OCCc1cccc(O)c1, C10H12O3

25
CC(=O)OCCc1cccc(O)c1
H -2.5882 0.9852 -3.0735
C -1.2279 -0.1706 -1.4190
C 0.7222 -0.5349 0.1128
C 3.6573 2.2441 1.7973
O -3.1233 0.2182 -2.8589
O 1.7406 0.8940 1.8098
H 3.4770 2.5266 2.8320
H -4.0638 -1.9560 -1.8968
H -0.0371 -0.0184 2.0694
O 1.9192 2.3894 0.1382
C -2.4710 -2.4851 -0.5386
C 0.4946 0.4524 1.2468
H 1.2714 -1.3959 0.4943
H 4.3168 1.3787 1.8017
H -2.9552 -3.3890 -0.1965
H 1.3310 -0.0531 -0.6516
C 2.3614 1.8804 1.1370
C -1.2263 -2.1298 -0.0256
C -2.4707 -0.5312 -1.9250
H -0.7426 -2.7565 0.7116
H -0.0672 1.3156 0.8954
C -0.5955 -0.9699 -0.4661
H -0.7428 0.7359 -1.7657
C -3.0997 -1.6926 -1.4872
H 4.1198 3.0625 1.2580

Rotational constants (GHz): 1.933, 0.344, 0.301

## CC(=O)Oc1cccc(CCC(C)(C)C)c1, C14H20O2

36
CC(=O)Oc1cccc(CCC(C)(C)C)c1
C -0.3920 0.5639 -1.6267
C 0.7731 -0.0437 2.8538
H 0.6720 0.7575 -1.6064
H -0.4835 1.5674 3.6158
C -0.4893 1.0188 0.8403
H 2.5488 0.9191 3.6285
H 0.7155 -0.7492 -6.1924
C 1.9946 0.8586 2.6908
C -0.9985 0.1822 -2.8119
H 0.3840 -2.0893 3.4650
C -3.1188 0.0450 -1.7279
H 0.3201 1.7284 0.6623
H 1.9471 0.2573 -5.4469
C 1.4389 -0.7030 -5.3823
H -0.7709 -0.9429 1.6567
H 1.7427 -1.3340 4.3042
H -1.0705 -0.0546 3.9996
H 1.7133 1.8731 2.4089
H 2.1588 -1.5087 -5.4668
H -4.1809 -0.1512 -1.7648
H 0.3153 0.6161 4.8628
C -0.1743 0.5587 3.8896
O 1.0060 -1.5647 -3.1764
H 2.6677 0.4666 1.9264
O -0.2634 0.1183 -3.9951
H -2.7963 -0.3680 -3.8265
C -1.1534 0.6819 -0.4662
C 0.7390 -0.8020 -4.0612
H -1.2110 1.5094 1.4946
H 0.7488 -0.7317 0.8154
C -2.3557 -0.0792 -2.8837
C 0.0584 -0.2438 1.5103
C -2.5219 0.4185 -0.5299
H 1.9247 -1.8697 2.6310
C 1.2335 -1.4158 3.3428
H -3.1219 0.5107 0.3662

Rotational constants (GHz): 0.852, 0.249, 0.209

## CC(=O)Oc1cccc(CCC(N)=O)c1, C11H13NO3

28
CC(=O)Oc1cccc(CCC(N)=O)c1
H -3.0156 1.4686 -0.1581
H -2.1413 -0.9116 2.2687
C -1.8489 0.0644 1.8782
O 0.8929 -1.5693 -1.8404
C -0.6014 0.5525 2.6307
H 1.1629 2.7716 0.8577
H 2.8789 -3.2638 -1.6499
H -0.8325 0.6756 3.6872
C -0.1727 -0.7888 -1.3872
H -2.6674 0.7582 2.0646
H 0.2050 -0.1751 2.5380
H -2.3937 1.4549 -2.5496
C -1.5771 -0.0162 0.3999
C 3.1409 -2.2314 -1.8726
N 0.9513 1.9112 1.3320
C -1.8728 0.8131 -1.8535
C -0.1709 1.9048 2.0967
O 2.3052 -0.4850 -0.4446
H 4.1112 -1.9927 -1.4538
C 2.1076 -1.3210 -1.2865
C -2.2336 0.8095 -0.5096
C -0.8218 0.0223 -2.3027
C -0.5567 -0.8457 -0.0614
H 3.1559 -2.1215 -2.9544
H -0.4999 0.0346 -3.3333
O -0.8071 2.9141 2.3442
H -0.0227 -1.4946 0.6195
H 1.3243 1.0616 0.9403

Rotational constants (GHz): 0.927, 0.431, 0.352